Conformers (computed, isolated molecules, atoms numbered as in the SMILES, hydrogens last, from a machine-learned potential, ±0.1 kcal/mol)

C=C(C)/C=C/C=C\C=C\c1ccncc1

conformer	shape	ΔE (kcal/mol)
1	C1-C2-C4-C5 -180°; C4-C5-C6-C7 -180°; C6-C7-C8-C9 179°; C8-C9-C10-C11 -8°	0.00
2	C1-C2-C4-C5 -179°; C4-C5-C6-C7 39°; C6-C7-C8-C9 -175°; C8-C9-C10-C11 177°	3.06
3	C1-C2-C4-C5 -30°; C4-C5-C6-C7 -179°; C6-C7-C8-C9 178°; C8-C9-C10-C11 173°	3.15
4	C1-C2-C4-C5 -178°; C4-C5-C6-C7 -172°; C6-C7-C8-C9 37°; C8-C9-C10-C11 -170°	3.28

Cc1cc(S)c(Br)s1

conformer	shape	ΔE (kcal/mol)
1	C3-C4-S5-H13 180°	0.00
2	C3-C4-S5-H13 -3°	0.94

O=C(O)OB(O)[C@H]1CCCc2ncncc21

conformer	shape	ΔE (kcal/mol)
1	O1-C2-O3-H17 0°; O1-C2-O4-B5 -12°; C2-O4-B5-O6 174°; O4-B5-O6-H18 -1°; O4-B5-C7-C8 87°	0.00
2	O1-C2-O3-H17 -1°; O1-C2-O4-B5 -19°; C2-O4-B5-O6 172°; O4-B5-O6-H18 176°; O4-B5-C7-C8 91°	0.34
3	O1-C2-O3-H17 179°; O1-C2-O4-B5 12°; C2-O4-B5-O6 -164°; O4-B5-O6-H18 -178°; O4-B5-C7-C8 59°	0.72
4	O1-C2-O3-H17 180°; O1-C2-O4-B5 -179°; C2-O4-B5-O6 -1°; O4-B5-O6-H18 -179°; O4-B5-C7-C8 48°; hydrogen bond O3-H···O6 1.77 Å	1.68
5	O1-C2-O3-H17 178°; O1-C2-O4-B5 -177°; C2-O4-B5-O6 1°; O4-B5-O6-H18 180°; O4-B5-C7-C8 -53°; hydrogen bond O3-H···O6 1.78 Å	4.60

CC(C)[C@H]1C[C@H]1/C=C/CC#N

conformer	shape	ΔE (kcal/mol)
1	C1-C2-C4-C5 -152°; C5-C6-C7-C8 -147°; C7-C8-C9-C10 1°	0.00
2	C1-C2-C4-C5 -151°; C5-C6-C7-C8 -148°; C7-C8-C9-C10 -122°	0.95
3	C1-C2-C4-C5 -154°; C5-C6-C7-C8 -18°; C7-C8-C9-C10 -1°	1.00
4	C1-C2-C4-C5 83°; C5-C6-C7-C8 -15°; C7-C8-C9-C10 -119°	1.41
5	C1-C2-C4-C5 83°; C5-C6-C7-C8 -16°; C7-C8-C9-C10 123°	1.76